Geometry and vibrations (computed, gas phase, Å, at the energy minimum)

**CN(C)[C@H]1CCCN[C@@H]([N+](=O)[O-])[C@H](B(O)O)C1, C9H20BN3O4**

Harmonic vibrations (cm^-1): 32, 39, 67, 90, 99, 120, 129, 134, 175, 218, 237, 248, 251, 262, 306, 312, 322, 334, 376, 404, 444, 472, 478, 493, 500, 524, 534, 548, 589, 627, 660, 679, 768, 794, 811, 851, 884, 900, 903, 932, 967, 1004, 1011, 1039, 1052, 1064, 1072, 1100, 1108, 1114, 1126, 1140, 1186, 1196, 1211, 1228, 1234, 1259, 1271, 1281, 1303, 1313, 1321, 1341, 1364, 1373, 1390, 1395, 1402, 1408, 1411, 1425, 1441, 1444, 1469, 1477, 1489, 1495, 1504, 1507, 1514, 1516, 1522, 1525, 1605, 2934, 2949, 2978, 3004, 3030, 3033, 3039, 3053, 3068, 3068, 3073, 3084, 3087, 3092, 3097, 3120, 3123, 3572, 3850, 3899
Zero-point energy: 833 kJ/mol
Entropy at 298.15 K (vibrations below 60 cm^-1 counted as 60): 556.1 J/(mol K)
Rotational constants (GHz): 0.623, 0.391, 0.275

37
C9H20BN3O4
H -1.179 0.283 1.648
H 0.855 2.374 3.138
H -1.622 0.832 0.044
C -0.613 -2.251 2.130
H 1.690 0.718 -0.823
H 0.333 -1.384 -3.302
H -1.042 -3.154 2.563
C 0.343 1.434 0.687
H 1.281 0.932 -3.399
H -0.110 2.406 0.917
H -0.468 0.814 -3.590
H -0.067 2.547 -2.085
B 1.411 1.064 1.799
C -0.456 -0.991 0.058
C 0.347 0.692 -2.876
C 0.990 1.544 -0.693
C -2.574 -1.966 0.805
H -2.938 -1.113 1.397
H 0.470 -2.362 2.095
N 0.068 1.598 -1.769
C 0.382 -0.761 -2.408
H -1.660 -0.633 -1.722
O 2.633 2.887 0.312
O 1.873 3.555 -1.602
H -2.958 -1.868 -0.209
C -0.807 0.405 0.628
O 2.271 0.035 1.545
N -1.128 -2.082 0.786
H -0.931 -2.229 -1.582
H 1.346 -0.993 -1.947
H 0.609 -1.177 0.214
H 2.876 -0.109 2.276
O 1.450 1.632 3.039
N 1.915 2.771 -0.670
H -2.995 -2.873 1.239
H -0.850 -1.415 2.806
C -0.745 -1.163 -1.447

**CN(C)[C@H]1CCCN[C@H]1/N=N/c1nnon1, C8H15N7O**

Harmonic vibrations (cm^-1): 25, 40, 58, 78, 104, 120, 172, 194, 235, 251, 279, 300, 331, 354, 387, 406, 417, 455, 484, 494, 552, 597, 611, 661, 698, 750, 758, 769, 842, 888, 914, 922, 954, 974, 1009, 1026, 1040, 1070, 1082, 1094, 1101, 1110, 1131, 1152, 1186, 1202, 1206, 1228, 1271, 1302, 1303, 1314, 1323, 1348, 1364, 1378, 1390, 1405, 1428, 1446, 1476, 1480, 1487, 1495, 1500, 1506, 1511, 1515, 1519, 1529, 1561, 1571, 2911, 2938, 2945, 3004, 3041, 3048, 3083, 3091, 3095, 3096, 3098, 3109, 3139, 3146, 3545
Zero-point energy: 672 kJ/mol
Entropy at 298.15 K (vibrations below 60 cm^-1 counted as 60): 510.8 J/(mol K)
Rotational constants (GHz): 0.821, 0.327, 0.277

31
C8H15N7O
C -2.114 2.015 -0.046
O 4.181 0.952 -3.245
H 1.530 -2.120 1.467
H -2.042 -2.260 1.539
C 2.837 0.392 -1.743
N 0.582 -1.789 1.346
C 0.594 -0.429 0.875
C -0.829 0.136 0.782
H -2.745 2.016 0.856
H 0.993 2.136 1.132
H -2.751 -0.468 0.022
N 2.480 -0.318 -2.876
H -0.478 2.444 2.083
C -1.644 -2.233 0.522
H -0.114 3.403 0.635
H -1.206 0.169 1.820
N 3.277 0.006 -3.780
C -0.058 2.405 1.066
N -0.784 1.480 0.206
H -2.619 1.450 -0.824
H -1.404 -0.788 -1.066
C -0.210 -2.721 0.544
C -1.719 -0.810 -0.021
N 1.199 -0.362 -0.472
H -2.254 -2.895 -0.092
H 0.161 -2.813 -0.482
N 2.224 0.346 -0.478
N 3.865 1.159 -1.955
H -2.015 3.041 -0.392
H 1.208 0.156 1.558
H -0.143 -3.700 1.018

**CN(C)[C@H]1CCCNCC[C@H]1Br, C9H19BrN2**

Harmonic vibrations (cm^-1): 87, 102, 106, 137, 169, 194, 209, 255, 266, 276, 286, 319, 338, 376, 395, 447, 471, 504, 526, 570, 688, 696, 791, 829, 856, 869, 884, 937, 972, 1008, 1032, 1053, 1064, 1076, 1115, 1123, 1128, 1166, 1187, 1190, 1204, 1220, 1225, 1264, 1282, 1294, 1310, 1315, 1348, 1356, 1383, 1390, 1399, 1410, 1417, 1420, 1448, 1466, 1475, 1481, 1482, 1489, 1502, 1504, 1509, 1513, 1518, 1524, 2926, 2950, 2951, 3015, 3026, 3040, 3050, 3051, 3067, 3070, 3071, 3076, 3077, 3090, 3095, 3110, 3118, 3139, 3564
Zero-point energy: 738 kJ/mol
Entropy at 298.15 K (vibrations below 60 cm^-1 counted as 60): 465.1 J/(mol K)
Rotational constants (GHz): 0.734, 0.631, 0.468

31
C9H19BrN2
C -2.256 0.666 -0.955
N -1.162 1.257 -1.728
H 2.616 1.128 2.767
C -1.926 0.598 0.531
H 0.521 1.068 0.003
H 0.326 0.916 -3.122
C -0.761 -0.283 0.967
H 2.810 -1.215 2.556
H 1.062 -1.382 2.772
C -0.011 -0.920 -2.055
H 1.285 -1.784 -0.609
H -2.518 -0.328 -1.328
H 0.854 1.127 2.873
H -1.184 0.092 -3.514
C 1.704 1.131 2.171
C -0.513 0.367 -2.688
H 1.670 2.057 1.597
C 1.858 -1.237 2.026
C 1.003 -0.778 -0.923
H 1.911 -0.306 -1.303
H -1.671 1.612 0.858
H -0.654 -0.155 2.042
H -1.490 2.078 -2.212
H 1.856 -2.098 1.364
H 0.459 -1.505 -2.848
Br -1.290 -2.184 0.869
H -0.858 -1.515 -1.719
C 0.606 0.028 0.316
N 1.719 -0.004 1.271
H -3.153 1.279 -1.063
H -2.815 0.291 1.085

**CN(C)[C@H]1CCCO[C@@H]1CN1CCCNC1, C12H25N3O**

Harmonic vibrations (cm^-1): 33, 54, 59, 85, 108, 152, 161, 203, 226, 252, 270, 284, 296, 311, 321, 344, 364, 412, 437, 448, 466, 479, 480, 513, 561, 597, 625, 802, 820, 837, 859, 885, 896, 901, 920, 932, 956, 982, 1000, 1022, 1042, 1044, 1057, 1068, 1082, 1096, 1119, 1132, 1150, 1160, 1161, 1178, 1183, 1196, 1205, 1216, 1226, 1239, 1263, 1266, 1293, 1310, 1314, 1329, 1338, 1345, 1352, 1362, 1366, 1378, 1385, 1390, 1394, 1410, 1419, 1425, 1435, 1443, 1471, 1477, 1485, 1487, 1490, 1492, 1495, 1496, 1502, 1503, 1508, 1512, 1513, 1527, 2896, 2920, 2927, 2936, 2951, 2972, 2976, 3028, 3032, 3032, 3036, 3038, 3060, 3061, 3065, 3069, 3078, 3081, 3090, 3093, 3104, 3107, 3112, 3132, 3498
Zero-point energy: 989 kJ/mol
Entropy at 298.15 K (vibrations below 60 cm^-1 counted as 60): 526.1 J/(mol K)
Rotational constants (GHz): 0.920, 0.341, 0.286

41
C12H25N3O
H 2.177 1.344 -0.355
H 0.476 -3.339 -0.426
C 1.376 -0.624 -0.113
H -0.277 0.737 -1.767
H 1.674 0.927 1.279
H 2.855 -2.735 -0.746
C 0.217 -1.413 0.508
H -2.001 -0.305 1.460
H -1.607 -2.939 -1.151
H 3.926 -2.546 0.655
H -0.255 -3.413 1.166
H 0.481 2.347 -1.838
C -1.310 -1.903 -1.372
C 2.905 -2.412 0.303
H -1.868 3.055 1.211
O 2.645 -1.027 0.398
C -1.597 3.648 -0.839
H -3.059 -0.770 0.124
H 0.983 3.504 0.217
H -2.390 -2.021 1.178
C 0.205 2.891 0.709
C -0.261 1.723 -1.311
N -1.032 -1.103 -0.197
H -0.939 4.310 -1.408
N 0.115 1.573 0.092
C 0.519 -2.915 0.580
H -0.441 -1.933 -2.028
H 0.102 -1.038 1.530
C -1.136 3.601 0.614
H 1.368 -0.784 -1.201
H 1.987 -2.864 2.174
C 1.908 -3.189 1.134
H -2.125 -1.435 -1.925
H 2.134 -4.256 1.098
C -2.173 -1.057 0.691
H -2.607 4.047 -0.920
C 1.372 0.868 0.232
H -2.240 1.731 -1.047
H 0.503 2.765 1.751
H -1.053 4.610 1.023
N -1.555 2.338 -1.484